Calculated positions (nm) and forces (kJ/mol/nm, ±9), distorted molecules. Atoms in the order of the SMILES, hydrogens last

COCc1cccc(/C=C\C(N)=O)c1

Energy above the relaxed shape: 28.5 kJ/mol

Positions:
C1 -0.0719 -0.2276 0.1896
O2 -0.1759 -0.1417 0.2310
C3 -0.1417 -0.0053 0.2156
C4 -0.1280 0.0354 0.0712
C5 -0.2371 0.0238 -0.0151
C6 -0.2254 0.0616 -0.1481
C7 -0.1037 0.1130 -0.2048
C8 0.0067 0.1200 -0.1124
C9 0.1348 0.1697 -0.1654
C10 0.2571 0.1244 -0.1349
C11 0.2901 0.0107 -0.0439
N12 0.2303 -0.1080 -0.0728
O13 0.3709 0.0233 0.0462
C14 -0.0073 0.0833 0.0219
H15 -0.0526 -0.2185 0.0824
H16 -0.1036 -0.3291 0.2118
H17 0.0208 -0.2059 0.2439
H18 -0.2224 0.0502 0.2632
H19 -0.0485 0.0165 0.2689
H20 -0.3308 -0.0146 0.0229
H21 -0.3104 0.0540 -0.2143
H22 -0.0955 0.1405 -0.3000
H23 0.1280 0.2523 -0.2353
H24 0.3441 0.1749 -0.1747
H25 0.2423 -0.1831 -0.0072
H26 0.1531 -0.1114 -0.1369
H27 0.0772 0.0937 0.0889

Forces:
C1 16 -9 27
O2 -1 5 -1
C3 -14 -1 8
C4 22 -2 25
C5 220 110 -179
C6 917 604 -1244
C7 -600 -1904 6499
C8 -654 227 -1477
C9 102 -13 128
C10 48 34 -43
C11 -22 -16 -22
N12 -5 7 -18
O13 28 1 40
C14 -211 5 -225
H15 4 3 -22
H16 3 13 -1
H17 -21 -6 -6
H18 12 -1 -5
H19 2 -1 7
H20 -4 8 -38
H21 -143 -68 70
H22 296 1013 -3498
H23 8 -2 4
H24 -14 -19 7
H25 -1 0 1
H26 11 2 14
H27 3 9 -50

O=C(CCCO)O/N=C/c1ccco1

Energy above the relaxed shape: 15.3 kJ/mol

Positions:
O1 -0.0905 -0.1624 0.0625
C2 -0.1252 -0.0746 -0.0110
C3 -0.2660 -0.0471 -0.0574
C4 -0.3701 -0.1152 0.0304
C5 -0.3950 -0.0402 0.1603
O6 -0.2760 -0.0087 0.2303
O7 -0.0412 0.0153 -0.0700
N8 0.0942 -0.0065 -0.0365
C9 0.1644 0.0837 -0.0938
C10 0.3075 0.0842 -0.0757
C11 0.3945 0.0073 -0.0046
C12 0.5241 0.0610 -0.0296
C13 0.5061 0.1660 -0.1137
O14 0.3747 0.1820 -0.1430
H15 -0.2825 0.0716 -0.0619
H16 -0.2721 -0.0838 -0.1600
H17 -0.4645 -0.1224 -0.0236
H18 -0.3372 -0.2169 0.0518
H19 -0.4426 0.0557 0.1392
H20 -0.4633 -0.0979 0.2233
H21 -0.2201 -0.0869 0.2314
H22 0.1200 0.1607 -0.1562
H23 0.3678 -0.0765 0.0573
H24 0.6180 0.0264 0.0097
H25 0.5733 0.2362 -0.1595

Forces:
O1 -3 -28 11
C2 -22 155 -11
C3 -362 2210 -43
C4 -4 132 -11
C5 -17 9 2
O6 -17 8 -6
O7 20 -1 -7
N8 -18 -39 14
C9 21 20 -18
C10 26 -9 12
C11 -25 -21 10
C12 10 7 -5
C13 6 15 -7
O14 1 12 -7
H15 360 -2515 91
H16 -11 91 -21
H17 -2 4 -5
H18 26 -16 -6
H19 11 -21 -3
H20 9 0 4
H21 10 -14 8
H22 -10 6 -6
H23 2 8 -7
H24 3 -3 2
H25 -13 -13 8

N#CC[C@@H]1O[C@@H]1C1CC1

Energy above the relaxed shape: 104.5 kJ/mol

Positions:
N1 0.2178 0.0995 0.2899
C2 0.1063 0.0675 0.2463
C3 -0.0248 0.0415 0.1948
C4 -0.0591 0.1360 0.0818
O5 -0.1585 0.0843 -0.0118
C6 -0.0213 0.0970 -0.0521
C7 0.0558 -0.0235 -0.1092
C8 -0.0012 -0.0964 -0.2216
C9 -0.0053 -0.1586 -0.0777
H10 -0.0990 0.0400 0.2697
H11 -0.0176 -0.0648 0.1569
H12 -0.0708 0.2368 0.1151
H13 -0.0164 0.1781 -0.1321
H14 0.1608 -0.0129 -0.0919
H15 0.0723 -0.1493 -0.2947
H16 -0.0963 -0.0723 -0.2634
H17 0.0686 -0.2298 -0.0568
H18 -0.0986 -0.1709 -0.0332

Forces:
N1 -6157 -1884 -2482
C2 6872 2475 3085
C3 274 -1897 -1578
C4 -162 -1530 123
O5 567 -49 847
C6 181 1338 -3685
C7 -1741 1093 2868
C8 1706 -2548 -813
C9 1382 1092 -2171
H10 -725 220 1001
H11 -351 1086 122
H12 -64 625 -306
H13 160 -549 1340
H14 476 -93 -330
H15 -1424 1152 1301
H16 -339 403 -111
H17 563 -1151 135
H18 -1220 216 653